Bond strengths, calculated (isolated molecules, 298.15 K, from a machine-learned potential, ±0.6 kcal/mol)

COC(=O)c1c(CSC2COCSC2)cnn1CCO:

bond: radicals formed | bond dissociation enthalpy (kcal/mol)
C-H: COC(=O)c1c(CSC2COCSC2)[c]nn1CCO + [H] | 117.7
C-C: CO[C]=O + OCCn1[c]c(CSC2COCSC2)cn1 | 113.4
O-H: COC(=O)c1c(CSC2COCSC2)cnn1CC[O] + [H] | 106.2
C-C: COC(=O)c1[c]cnn1CCO + [CH2]SC1COCSC1 | 104.3
C-O: C[O] + O=[C]c1c(CSC2COCSC2)cnn1CCO | 100.3
C-H: [CH2]OC(=O)c1c(CSC2COCSC2)cnn1CCO + [H] | 99.4
C-H: COC(=O)c1c(CSC2[CH]OCSC2)cnn1CCO + [H] | 98.4
C-N: COC(=O)C1=C(CSC2COCSC2)C=N[N]1 + [CH2]CO | 98.0
C-O: [CH2]Cn1ncc(CSC2COCSC2)c1C(=O)OC + [OH] | 96.7
C-H: COC(=O)c1c(CSC2COCSC2)cnn1C[CH]O + [H] | 93.8
C-H: COC(=O)c1c(CSC2COCSC2)cnn1[CH]CO + [H] | 93.3
C-H: COC(=O)c1c(CSC2[CH]SCOC2)cnn1CCO + [H] | 92.9
C-H: COC(=O)c1c(CSC2CO[CH]SC2)cnn1CCO + [H] | 92.8
C-H: COC(=O)c1c(CS[C]2COCSC2)cnn1CCO + [H] | 92.7
C-H: COC(=O)c1c([CH]SC2COCSC2)cnn1CCO + [H] | 88.0
C-O: [CH3] + [O]C(=O)c1c(CSC2COCSC2)cnn1CCO | 83.1
C-C: [CH2]n1ncc(CSC2COCSC2)c1C(=O)OC + [CH2]O | 82.5
C-S: COC(=O)c1c(C[S])cnn1CCO + [CH]1COCSC1 | 75.2
C-S: [CH2]c1cnn(CCO)c1C(=O)OC + [S]C1COCSC1 | 63.1

NC(C(=O)NCC1CC1)c1ccccc1:

C-H: NC(C(=O)NCC1CC1)c1c[c]ccc1 + [H] | 112.7
C-H: NC(C(=O)NCC1CC1)c1[c]cccc1 + [H] | 112.5
C-H: NC(C(=O)NCC1CC1)c1cc[c]cc1 + [H] | 112.2
C-H: NC(C(=O)NCC1[CH]C1)c1ccccc1 + [H] | 108.2
N-H: NC(C(=O)[N]CC1CC1)c1ccccc1 + [H] | 108.1
C-H: NC(C(=O)NC[C]1CC1)c1ccccc1 + [H] | 105.9
N-H: [NH]C(C(=O)NCC1CC1)c1ccccc1 + [H] | 100.5
C-N: NC([C]=O)c1ccccc1 + [NH]CC1CC1 | 99.2
C-N: [NH]C(=O)C(N)c1ccccc1 + [CH2]C1CC1 | 95.0
C-H: NC(C(=O)N[CH]C1CC1)c1ccccc1 + [H] | 92.3
C-C: [CH2]NC(=O)C(N)c1ccccc1 + [CH]1CC1 | 91.9
C-C: N[CH]C(=O)NCC1CC1 + [c]1ccccc1 | 85.9
C-H: N[C](C(=O)NCC1CC1)c1ccccc1 + [H] | 76.4
C-N: [NH2] + O=C([CH]c1ccccc1)NCC1CC1 | 75.7
C-C: N[CH]c1ccccc1 + O=[C]NCC1CC1 | 70.1